# Bonds broken and formed (calculated, gas phase, 298.15 K, bond dissociation enthalpies in kJ/mol, from a machine-learned potential, ±1.9 kJ/mol)

COCC(N)O + CCl → COCC(C)(N)O + Cl
Broken: C-H in COCC(N)O 395, C-Cl in CCl 350
Formed: C-C in COCC(C)(N)O 367, H-Cl in Cl 431
ΔH = 745 - 798 = -53 kJ/mol